# Calculated geometry (gas phase, Å, at the energy minimum)

## C#CN1CC[C@H]([N+](=O)[O-])CC1=O, C7H8N2O3

20
C#CN1CC[C@H]([N+](=O)[O-])CC1=O
H -1.88 -0.82 -1.45
H 1.27 -2.07 0.28
O -2.91 -1.10 1.07
C 1.43 2.07 -0.44
N -1.74 -0.79 1.21
H -0.20 -1.26 -1.76
N 0.84 0.86 -0.30
O 2.34 0.26 1.29
C 1.91 3.16 -0.63
O -1.31 0.04 2.00
H 2.35 4.12 -0.77
C 1.35 -0.00 0.66
H 0.71 -1.60 1.87
C -0.47 0.71 -0.95
C -0.87 -0.75 -1.07
C -0.75 -1.45 0.28
H -1.09 -2.48 0.21
H -1.22 1.27 -0.38
C 0.66 -1.34 0.81
H -0.40 1.17 -1.93

Rotational constants (GHz): 1.758, 0.701, 0.637

## C=C[C@H]1CCN(C(C)C)C(=O)C1, C10H17NO

29
C=C[C@H]1CCN(C(C)C)C(=O)C1
H 0.61 3.25 0.75
H -1.49 -1.74 -1.31
H -0.58 -3.23 -1.52
O 2.35 -0.69 -0.47
C -0.90 0.16 0.81
C -0.58 1.56 1.31
H 2.15 1.51 1.30
C 1.66 1.44 0.33
C 0.10 -2.03 0.13
C -0.72 -2.76 1.19
H -1.51 2.11 1.41
C 0.38 2.26 0.35
C 1.46 -0.04 0.06
H -1.77 -2.47 1.16
H -0.33 -2.57 2.19
H 2.37 1.80 -0.41
H -0.35 2.10 -3.07
H -1.15 3.05 -1.01
H 0.14 -1.69 -2.00
N 0.29 -0.61 0.47
H 1.07 1.30 -2.20
H -0.66 -3.83 1.00
H 1.11 -2.44 0.12
C -0.25 2.44 -1.00
C -0.49 -2.18 -1.26
H -0.12 1.50 2.30
C 0.18 1.92 -2.14
H -1.55 0.23 -0.07
H -1.45 -0.38 1.58

Rotational constants (GHz): 1.404, 0.726, 0.677

## C=C[C@H]1CCN(CN)C(=O)C1, C8H14N2O

25
C=C[C@H]1CCN(CN)C(=O)C1
H -1.81 0.24 0.57
H 0.16 1.39 4.71
N -0.34 -0.47 -3.74
C 0.17 0.29 1.39
H 0.97 -0.43 1.61
C -0.16 1.02 2.66
H -1.45 -1.13 1.61
H 1.41 -1.09 -2.87
H -0.08 2.07 0.22
C 0.44 0.82 3.83
H -1.51 -1.69 -0.86
N 0.15 -0.53 -1.32
C -0.62 -1.30 -0.35
H 1.60 1.70 0.55
H -0.04 -2.16 -0.02
C 0.64 1.25 0.31
H 0.03 -2.16 -2.59
H 1.23 0.09 3.93
C 0.35 -1.12 -2.65
H -0.95 1.77 2.58
C 0.77 0.64 -1.07
C -1.03 -0.47 0.85
H -1.34 -0.43 -3.57
O 1.42 1.22 -1.94
H -0.01 0.48 -3.81

Rotational constants (GHz): 2.591, 0.620, 0.534

## C=C[C@H]1CCN(Cc2ccccc2)C(=O)C1, C14H17NO

33
C=C[C@H]1CCN(Cc2ccccc2)C(=O)C1
C -0.90 2.60 -0.76
C 1.13 -0.88 1.42
H 2.45 0.37 0.29
H -3.37 0.21 -0.70
O 1.07 2.48 0.57
C 1.48 -3.26 1.18
C -0.02 1.99 0.31
C -1.65 0.12 0.57
H 1.21 -4.27 1.44
H -0.24 3.07 -1.48
C 2.18 -0.65 0.53
C 0.78 -2.19 1.74
H -3.15 1.64 0.31
H 3.07 -3.85 -0.13
C -1.87 1.62 -1.41
C -1.21 0.63 -2.33
H 0.48 -0.27 -3.19
C 0.35 0.29 1.99
H 0.83 1.13 -2.05
H 1.03 1.05 2.36
H -1.47 3.39 -0.27
H -2.60 2.19 -2.01
H -0.03 -2.38 2.42
H -2.16 -0.24 1.47
H -1.89 -0.05 -2.84
N -0.51 0.92 1.00
H 3.70 -1.52 -0.70
C -2.62 0.90 -0.29
H -1.29 -0.76 0.02
H -0.28 -0.06 2.81
C 2.88 -1.71 -0.02
C 0.10 0.50 -2.53
C 2.53 -3.02 0.30

Rotational constants (GHz): 0.914, 0.377, 0.366

## C=C[C@H]1CCN(Cl)C(=O)C1, C7H10ClNO

20
C=C[C@H]1CCN(Cl)C(=O)C1
H 1.58 1.63 -0.72
C -0.65 -0.07 -0.98
H 2.68 0.62 -1.80
H -0.27 -2.07 1.81
H -0.75 -2.22 -0.65
C -0.92 1.17 -0.14
C -0.91 -1.30 -0.10
H -0.66 2.09 -0.67
Cl 0.87 -0.00 3.24
O 0.16 2.25 1.70
H 0.93 -0.98 -2.19
C 0.73 -0.13 -1.56
H -1.95 -1.29 0.24
C -0.19 1.21 1.18
H -1.37 -0.09 -1.81
N -0.05 -0.01 1.81
C 1.71 0.75 -1.35
H -1.99 1.22 0.09
C 0.01 -1.30 1.10
H 1.04 -1.48 0.79

Rotational constants (GHz): 1.784, 0.905, 0.799

## C=C[C@H]1CCN(NC(C)=O)C(=O)C1, C9H14N2O2

27
C=C[C@H]1CCN(NC(C)=O)C(=O)C1
H -1.94 -1.86 -1.54
H 1.97 3.42 3.50
C -1.15 0.43 -0.42
H 0.08 1.91 3.32
H -0.33 -0.56 2.46
H 1.42 -0.69 2.32
H 1.39 1.18 0.64
H 1.30 -1.29 -0.02
O -1.88 0.76 -1.34
C -0.74 1.40 0.67
H -1.37 -2.90 -3.59
H 0.17 -2.33 0.86
C 0.57 1.05 1.36
C -0.22 -1.40 -2.53
H 0.01 -2.21 -4.48
H -0.72 2.39 0.21
C 0.81 1.96 2.53
N -0.96 -1.69 -1.38
H -1.46 -1.26 -4.23
C 1.84 2.79 2.64
C 0.52 -0.41 1.78
H 2.59 2.86 1.85
N -0.73 -0.87 -0.29
H -1.55 1.41 1.40
C 0.38 -1.31 0.56
O 0.80 -0.76 -2.49
C -0.80 -2.00 -3.79

Rotational constants (GHz): 1.805, 0.439, 0.420